## Acidities, calculated (isolated molecules, 298.15 K, machine-learned potential, ±0.02 eV)

### CS(=O)CCS(C)(=O)=O

{"ion_formed": "CS(=O)C[CH-]S(C)(=O)=O", "atom": "C", "deprotonation_enthalpy_ev": 15.303}
{"ion_formed": "CS(=O)[CH-]CS(C)(=O)=O", "atom": "C", "deprotonation_enthalpy_ev": 15.409}
{"ion_formed": "[CH2-]S(=O)(=O)CCS(C)=O", "atom": "C", "deprotonation_enthalpy_ev": 15.565}
{"ion_formed": "[CH2-]S(=O)CCS(C)(=O)=O", "atom": "C", "deprotonation_enthalpy_ev": 15.656}

### CCc1c[nH]nn1

{"ion_formed": "CCc1c[n-]nn1", "atom": "N", "deprotonation_enthalpy_ev": 14.873}

### COC(N)C(=O)NCN

{"ion_formed": "COC(N)C(=O)[N-]CN", "atom": "N", "deprotonation_enthalpy_ev": 15.292}
{"ion_formed": "COC([NH-])C(=O)NCN", "atom": "N", "deprotonation_enthalpy_ev": 16.047}
{"ion_formed": "CO[C-](N)C(=O)NCN", "atom": "C", "deprotonation_enthalpy_ev": 16.244}
{"ion_formed": "COC(N)C(=O)NC[NH-]", "atom": "N", "deprotonation_enthalpy_ev": 16.561}